**Geometry, calculated (gas phase, Å, at the energy minimum)**

23
C10H9FO3
C 1.31 2.55 -0.21
H 0.82 -2.64 -1.45
C 1.18 1.09 -0.50
H 2.51 -1.21 -2.60
C -2.84 -2.61 1.22
H -2.70 -3.58 0.75
O -2.52 -0.60 -0.08
O -0.74 -1.90 0.44
C 0.93 -1.59 -1.20
O 1.92 3.29 -0.94
H -0.39 0.68 0.93
C 1.87 -0.79 -1.84
H -3.89 -2.34 1.23
C 1.99 0.55 -1.50
C 0.24 0.29 0.15
H 2.70 1.20 -2.00
H -0.43 3.31 0.78
C -2.07 -1.57 0.45
H 1.10 4.10 1.23
F 0.71 2.33 2.12
C 0.13 -1.04 -0.22
H -2.45 -2.68 2.23
C 0.62 3.15 1.01

Structure: CC(=O)Oc1cccc(C(=O)CF)c1

25
C10H11NO3
C -0.43 -0.79 1.11
H -3.01 -2.57 -0.19
H -2.14 -1.51 -2.28
N 1.96 0.61 3.82
H 2.17 -0.29 4.24
H 2.20 -0.01 1.85
H 0.91 0.45 -0.05
O -0.18 2.15 -1.71
C 0.21 -0.53 2.44
H -0.21 1.40 -4.69
H 1.45 1.14 -4.18
C -2.15 -1.91 -0.15
H 1.25 1.02 4.41
C 1.42 0.40 2.50
C 0.55 1.70 -3.96
C -1.53 -1.64 1.06
C -1.68 -1.32 -1.32
H 0.74 2.76 -4.03
O -0.22 -1.05 3.45
H 1.14 1.36 2.06
O -0.10 0.02 -2.46
C -0.58 -0.48 -1.26
C 0.06 -0.21 -0.06
H -1.89 -2.08 1.98
C 0.05 1.37 -2.59

Structure: CC(=O)Oc1cccc(C(=O)CN)c1

25
C10H9NO5
H -0.83 0.27 2.60
H -0.38 3.37 -0.73
N -2.57 1.26 3.19
C 1.94 -3.71 -1.13
C 1.60 -2.36 -0.59
H 1.05 -4.18 -1.55
H -0.43 -0.75 0.45
H 2.67 -3.61 -1.93
O -1.74 2.90 1.29
H 1.06 2.78 -2.67
O 1.06 -1.59 -1.59
C 1.12 0.70 -2.18
C 0.69 -0.28 -1.30
H -2.30 -0.11 1.65
H 2.35 -4.32 -0.33
H 1.75 0.41 -3.01
C -0.12 0.03 -0.22
C 0.73 2.02 -1.98
C -1.72 0.67 2.13
C -0.50 1.36 -0.02
O -2.00 1.71 4.17
C -1.35 1.77 1.13
O 1.76 -1.97 0.53
O -3.77 1.26 3.00
C -0.07 2.36 -0.91

Structure: CC(=O)Oc1cccc(C(=O)C[N+](=O)[O-])c1

31
C13H16O2
H -1.74 -1.60 -3.77
C 1.33 0.84 1.27
H -1.26 -3.13 -3.05
C -0.63 -0.43 0.15
H -2.69 -3.07 -4.11
H 1.32 0.19 2.15
O 1.52 -0.32 -0.81
C 0.81 0.01 0.12
C -3.02 -2.26 -2.17
H -3.42 -0.45 2.07
C -3.28 -1.30 0.11
H -1.09 0.33 2.11
C -2.12 -2.54 -3.35
H 4.27 2.38 2.21
H 2.07 3.32 0.28
O -4.18 -2.61 -2.17
H 0.62 1.65 1.48
H 2.33 2.10 -0.98
H -4.30 -1.64 0.07
C -1.46 -0.19 1.24
C -1.13 -1.11 -0.96
H 3.37 0.60 0.70
H 3.71 2.88 -0.20
H -0.46 -1.29 -1.79
H 2.63 2.77 2.72
C 3.27 1.96 2.35
C -2.45 -1.54 -0.99
C 2.73 1.41 1.04
C 2.71 2.49 -0.03
C -2.78 -0.63 1.22
H 3.33 1.19 3.12

Structure: CC(=O)c1cccc(C(=O)CC(C)C)c1

26
C11H11NO3
C -2.42 -1.66 -0.45
N 3.12 0.21 1.98
H 3.64 0.83 1.39
C -1.38 -0.56 -2.43
H 1.20 1.63 -2.66
H -0.54 -0.13 0.83
C -0.45 0.29 -3.02
O -3.19 -2.26 -1.17
C 1.41 1.58 -0.01
H -1.46 -2.14 1.42
C 1.78 0.35 2.12
H 0.18 1.70 1.78
H -2.69 -0.89 1.54
H 1.78 2.48 1.86
C -2.44 -1.83 1.05
C 0.46 0.98 -2.22
O 2.40 2.09 -0.51
C 0.41 0.85 -0.83
C -0.53 0.00 -0.25
C 1.22 1.62 1.49
O 1.07 -0.47 2.69
H -2.09 -1.12 -3.03
H 3.54 -0.65 2.28
H -3.18 -2.58 1.30
H -0.42 0.40 -4.09
C -1.42 -0.71 -1.04

Structure: CC(=O)c1cccc(C(=O)CC(N)=O)c1

27
C11H13NO2
H -4.13 -2.32 0.21
H 3.78 2.74 -2.22
H -3.73 0.24 -1.11
C -1.20 -0.58 -0.29
O -1.43 -0.16 -1.41
H 1.88 -0.77 3.22
C -2.21 -1.44 0.44
C -3.50 -1.62 -0.33
H -3.27 -2.07 -1.30
C 2.94 2.15 -1.85
N -4.21 -0.35 -0.43
H -5.14 -0.49 -0.78
C 0.41 -0.73 1.65
C 2.25 0.82 0.25
O 4.33 1.91 0.06
C 0.10 -0.27 0.38
H 0.76 0.84 -1.31
C 3.27 1.65 -0.47
H 2.76 1.32 -2.53
H -1.74 -2.41 0.65
C 2.56 0.36 1.53
H 2.05 2.77 -1.84
C 1.64 -0.41 2.23
H 3.52 0.62 1.96
H -2.42 -0.97 1.41
H -0.29 -1.33 2.21
C 1.03 0.50 -0.32

Structure: CC(=O)c1cccc(C(=O)CCN)c1